Dissociation curves, calculated (isolated molecules, molecules kept rigid in the shapes that they have in contact, zero with the same shapes far apart, from a machine-learned potential, ±0.4 kJ/mol)

FC1CCCC1 and C, C···C:

{"distance_angstrom": 3.28, "interaction_energy_kj_per_mol": -3.0}
{"distance_angstrom": 3.48, "interaction_energy_kj_per_mol": -6.2}
{"distance_angstrom": 3.68, "interaction_energy_kj_per_mol": -6.9}
{"distance_angstrom": 3.88, "interaction_energy_kj_per_mol": -6.5}
{"distance_angstrom": 4.08, "interaction_energy_kj_per_mol": -5.6}
{"distance_angstrom": 4.38, "interaction_energy_kj_per_mol": -4.2}
{"distance_angstrom": 4.68, "interaction_energy_kj_per_mol": -3.0}
{"distance_angstrom": 5.18, "interaction_energy_kj_per_mol": -1.7}
{"distance_angstrom": 5.68, "interaction_energy_kj_per_mol": -1.0}
{"distance_angstrom": 6.68, "interaction_energy_kj_per_mol": -0.4}
{"distance_angstrom": 7.68, "interaction_energy_kj_per_mol": -0.2}
{"distance_angstrom": 9.68, "interaction_energy_kj_per_mol": 0.0}

COC and COC, C···C:

{"distance_angstrom": 3.01, "interaction_energy_kj_per_mol": -2.9}
{"distance_angstrom": 3.21, "interaction_energy_kj_per_mol": -11.9}
{"distance_angstrom": 3.41, "interaction_energy_kj_per_mol": -13.9}
{"distance_angstrom": 3.61, "interaction_energy_kj_per_mol": -13.0}
{"distance_angstrom": 3.81, "interaction_energy_kj_per_mol": -11.1}
{"distance_angstrom": 4.11, "interaction_energy_kj_per_mol": -8.1}
{"distance_angstrom": 4.41, "interaction_energy_kj_per_mol": -5.8}
{"distance_angstrom": 4.91, "interaction_energy_kj_per_mol": -3.3}
{"distance_angstrom": 5.41, "interaction_energy_kj_per_mol": -1.9}
{"distance_angstrom": 6.41, "interaction_energy_kj_per_mol": -0.8}
{"distance_angstrom": 7.41, "interaction_energy_kj_per_mol": -0.4}
{"distance_angstrom": 9.41, "interaction_energy_kj_per_mol": -0.1}

CC(=S)CCO and N, H···N:

{"distance_angstrom": 1.51, "interaction_energy_kj_per_mol": -19.2}
{"distance_angstrom": 1.71, "interaction_energy_kj_per_mol": -38.4}
{"distance_angstrom": 1.91, "interaction_energy_kj_per_mol": -42.6}
{"distance_angstrom": 2.11, "interaction_energy_kj_per_mol": -40.3}
{"distance_angstrom": 2.31, "interaction_energy_kj_per_mol": -35.5}
{"distance_angstrom": 2.61, "interaction_energy_kj_per_mol": -27.7}
{"distance_angstrom": 2.91, "interaction_energy_kj_per_mol": -20.8}
{"distance_angstrom": 3.41, "interaction_energy_kj_per_mol": -12.7}
{"distance_angstrom": 3.91, "interaction_energy_kj_per_mol": -7.7}
{"distance_angstrom": 4.91, "interaction_energy_kj_per_mol": -2.9}
{"distance_angstrom": 5.91, "interaction_energy_kj_per_mol": -1.0}
{"distance_angstrom": 7.91, "interaction_energy_kj_per_mol": -0.1}

C/N=C/N(C)C and CCO, N···H:

{"distance_angstrom": 1.48, "interaction_energy_kj_per_mol": -15.7}
{"distance_angstrom": 1.68, "interaction_energy_kj_per_mol": -35.7}
{"distance_angstrom": 1.88, "interaction_energy_kj_per_mol": -40.0}
{"distance_angstrom": 2.08, "interaction_energy_kj_per_mol": -37.6}
{"distance_angstrom": 2.28, "interaction_energy_kj_per_mol": -32.8}
{"distance_angstrom": 2.58, "interaction_energy_kj_per_mol": -25.2}
{"distance_angstrom": 2.88, "interaction_energy_kj_per_mol": -18.7}
{"distance_angstrom": 3.38, "interaction_energy_kj_per_mol": -11.3}
{"distance_angstrom": 3.88, "interaction_energy_kj_per_mol": -7.0}
{"distance_angstrom": 4.88, "interaction_energy_kj_per_mol": -3.0}
{"distance_angstrom": 5.88, "interaction_energy_kj_per_mol": -1.5}
{"distance_angstrom": 7.88, "interaction_energy_kj_per_mol": -0.6}

C[C@@H](O)F and CS, H···S:

{"distance_angstrom": 1.97, "interaction_energy_kj_per_mol": -11.4}
{"distance_angstrom": 2.17, "interaction_energy_kj_per_mol": -24.2}
{"distance_angstrom": 2.37, "interaction_energy_kj_per_mol": -27.1}
{"distance_angstrom": 2.57, "interaction_energy_kj_per_mol": -25.5}
{"distance_angstrom": 2.77, "interaction_energy_kj_per_mol": -22.3}
{"distance_angstrom": 3.07, "interaction_energy_kj_per_mol": -17.0}
{"distance_angstrom": 3.37, "interaction_energy_kj_per_mol": -12.6}
{"distance_angstrom": 3.87, "interaction_energy_kj_per_mol": -7.6}
{"distance_angstrom": 4.37, "interaction_energy_kj_per_mol": -4.7}
{"distance_angstrom": 5.37, "interaction_energy_kj_per_mol": -2.1}
{"distance_angstrom": 6.37, "interaction_energy_kj_per_mol": -1.0}
{"distance_angstrom": 8.37, "interaction_energy_kj_per_mol": -0.4}

CSSC and OC=O, S···H:

{"distance_angstrom": 1.93, "interaction_energy_kj_per_mol": -10.2}
{"distance_angstrom": 2.13, "interaction_energy_kj_per_mol": -25.8}
{"distance_angstrom": 2.33, "interaction_energy_kj_per_mol": -29.2}
{"distance_angstrom": 2.53, "interaction_energy_kj_per_mol": -27.4}
{"distance_angstrom": 2.73, "interaction_energy_kj_per_mol": -23.8}
{"distance_angstrom": 3.03, "interaction_energy_kj_per_mol": -17.9}
{"distance_angstrom": 3.33, "interaction_energy_kj_per_mol": -13.2}
{"distance_angstrom": 3.83, "interaction_energy_kj_per_mol": -7.8}
{"distance_angstrom": 4.33, "interaction_energy_kj_per_mol": -4.9}
{"distance_angstrom": 5.33, "interaction_energy_kj_per_mol": -2.2}
{"distance_angstrom": 6.33, "interaction_energy_kj_per_mol": -1.1}
{"distance_angstrom": 8.33, "interaction_energy_kj_per_mol": -0.4}